Vibrations, computed (isolated molecules, harmonic):

C#C[C@H]1CC[C@H](c2ccccc2)CC1, C14H16:

Frequencies (harmonic, cm-1): 37, 50, 79, 144, 145, 231, 242, 251, 290, 341, 411, 436, 451, 473, 507, 519, 551, 628, 642, 646, 647, 712, 772, 783, 799, 849, 858, 908, 909, 927, 960, 982, 987, 1004, 1018, 1043, 1052, 1067, 1074, 1092, 1116, 1134, 1164, 1172, 1200, 1223, 1244, 1260, 1278, 1311, 1319, 1332, 1335, 1347, 1364, 1366, 1377, 1401, 1407, 1485, 1488, 1491, 1495, 1505, 1533, 1631, 1653, 2170, 3006, 3012, 3021, 3027, 3032, 3036, 3077, 3080, 3088, 3092, 3168, 3171, 3185, 3194, 3207, 3463
Zero-point energy: 682.9 kJ/mol
Entropy at 298.15 K (vibrations below 60 cm^-1 counted as 60): 457.9 J/(mol K)
Rotational constants (GHz): 2.464, 0.296, 0.295

C#C[C@H]1CC[C@H](c2ccco2)CC1, C12H14O:

Frequencies (harmonic, cm-1): 48, 52, 83, 141, 148, 230, 246, 264, 343, 354, 435, 466, 477, 523, 527, 610, 645, 646, 702, 745, 761, 800, 814, 816, 875, 886, 901, 913, 946, 962, 980, 1026, 1044, 1066, 1072, 1096, 1116, 1134, 1164, 1182, 1223, 1244, 1261, 1269, 1289, 1317, 1330, 1333, 1334, 1366, 1374, 1401, 1402, 1423, 1488, 1493, 1498, 1506, 1554, 1643, 2170, 3014, 3024, 3030, 3034, 3035, 3038, 3083, 3086, 3090, 3093, 3255, 3267, 3292, 3464
Zero-point energy: 603.9 kJ/mol
Entropy at 298.15 K (vibrations below 60 cm^-1 counted as 60): 445.0 J/(mol K)
Rotational constants (GHz): 2.930, 0.359, 0.351

C#CC[C@H]1CC[C@H](C2CC2)CC1, C12H18:

Frequencies (harmonic, cm-1): 50, 66, 94, 112, 157, 208, 234, 272, 284, 338, 353, 422, 428, 451, 477, 502, 587, 641, 647, 774, 797, 803, 830, 847, 884, 909, 927, 935, 945, 975, 1004, 1009, 1041, 1050, 1073, 1079, 1087, 1124, 1131, 1137, 1174, 1187, 1202, 1224, 1231, 1244, 1280, 1285, 1304, 1319, 1332, 1344, 1362, 1380, 1389, 1394, 1407, 1437, 1473, 1478, 1486, 1490, 1495, 1505, 1519, 2173, 2980, 3000, 3003, 3010, 3012, 3018, 3031, 3061, 3069, 3072, 3074, 3080, 3138, 3139, 3144, 3224, 3237, 3464
Zero-point energy: 709.1 kJ/mol
Entropy at 298.15 K (vibrations below 60 cm^-1 counted as 60): 451.6 J/(mol K)
Rotational constants (GHz): 2.701, 0.405, 0.369